Distorted molecules, computed positions (nm), displacements from the relaxed shape (nm), forces (kJ/mol/nm, ±9) and work on the way back, half of force times distance (kJ/mol). Atoms in the order of the SMILES, hydrogens last

## NCN(C=O)CCl

Positions:
N1 0.1672 -0.0596 -0.0881
C2 0.0982 0.0579 -0.0207
N3 -0.0300 0.0278 0.0363
C4 -0.0290 -0.0552 0.1482
O5 0.0786 -0.0851 0.2023
C6 -0.1445 0.0442 -0.0276
Cl7 -0.1779 -0.0647 -0.1698
H8 0.1848 -0.1231 -0.0190
H9 0.1061 -0.0930 -0.1630
H10 0.0821 0.1406 -0.0960
H11 0.1667 0.0953 0.0524
H12 -0.1193 -0.0758 0.1954
H13 -0.1460 0.1508 -0.0801
H14 -0.2339 0.0335 0.0312

Displacements:
N1 -0.0002 -0.0068 0.0013
C2 -0.0026 0.0004 0.0057
N3 -0.0022 0.0005 -0.0022
C4 -0.0024 -0.0046 -0.0026
O5 0.0040 0.0024 -0.0037
C6 0.0041 -0.0054 0.0029
Cl7 -0.0014 0.0033 -0.0030
H8 -0.0080 -0.0012 0.0011
H9 -0.0021 0.0037 -0.0047
H10 0.0017 0.0056 0.0041
H11 0.0007 -0.0030 0.0021
H12 0.0081 -0.0003 0.0081
H13 0.0039 0.0035 -0.0026
H14 -0.0004 -0.0044 -0.0049

Forces:
N1 -1622 3876 -1627
C2 942 -327 -2682
N3 1913 -1831 2974
C4 4279 1036 283
O5 -1731 38 -842
C6 -2826 3686 -3449
Cl7 130 -482 -283
H8 367 -2225 1749
H9 393 -222 624
H10 143 -1005 653
H11 86 54 641
H12 -1955 -510 368
H13 -137 -2059 1120
H14 19 -29 472

Work:
N1 14.1
C2 8.9
N3 5.8
C4 7.9
O5 1.9
C6 20.7
Cl7 0.5
H8 -0.8
H9 2.3
H10 1.4
H11 -0.6
H12 6.4
H13 5.3
H14 1.1

Sum of the work: 74.8 kJ/mol. Energy above the relaxed shape: 75.7 kJ/mol

## COCN(C=O)CB(O)O

Positions:
C1 -0.0463 -0.1270 -0.1811
O2 -0.1239 -0.0117 -0.1534
C3 -0.0462 0.1030 -0.1343
N4 0.0340 0.0974 -0.0149
C5 0.1673 0.0816 -0.0218
O6 0.2403 0.0616 0.0745
C7 -0.0347 0.0941 0.1151
B8 -0.0348 -0.0484 0.1862
O9 0.0780 -0.1216 0.2017
O10 -0.1533 -0.0947 0.2342
H11 0.0173 -0.1108 -0.2686
H12 0.0288 -0.1605 -0.0791
H13 -0.1162 -0.2073 -0.2017
H14 -0.1169 0.1853 -0.1269
H15 0.0213 0.1194 -0.2190
H16 0.2067 0.0891 -0.1239
H17 0.0147 0.1665 0.1803
H18 -0.1366 0.1283 0.0983
H19 0.1556 -0.0718 0.1714
H20 -0.1422 -0.1783 0.2801

Displacements:
C1 0.0000 0.0000 0.0000
O2 0.0000 0.0000 0.0000
C3 0.0000 0.0000 0.0000
N4 0.0000 0.0000 0.0000
C5 0.0000 0.0000 0.0000
O6 0.0000 0.0000 0.0000
C7 0.0000 0.0000 0.0000
B8 0.0000 0.0000 0.0000
O9 0.0000 0.0000 0.0000
O10 0.0000 0.0000 0.0000
H11 0.0000 0.0000 0.0000
H12 0.0125 -0.0056 0.0170
H13 0.0000 0.0000 0.0000
H14 0.0000 0.0000 0.0000
H15 0.0000 0.0000 0.0000
H16 0.0000 0.0000 0.0000
H17 0.0000 0.0000 0.0000
H18 0.0000 0.0000 0.0000
H19 0.0000 0.0000 0.0000
H20 0.0000 0.0000 0.0000

Forces:
C1 1649 -570 2542
O2 238 -347 24
C3 70 80 17
N4 -64 41 -9
C5 -2 -12 -1
O6 7 4 4
C7 2 -2 -22
B8 17 -10 -15
O9 -19 -1 18
O10 -16 5 6
H11 121 -9 171
H12 -2101 890 -2919
H13 68 -59 173
H14 0 -1 2
H15 -4 -7 5
H16 6 -3 -5
H17 4 6 10
H18 3 -5 1
H19 17 10 -2
H20 3 -10 1

Work:
C1 0.0
O2 0.0
C3 0.0
N4 0.0
C5 0.0
O6 0.0
C7 0.0
B8 0.0
O9 0.0
O10 0.0
H11 0.0
H12 40.4
H13 0.0
H14 0.0
H15 0.0
H16 0.0
H17 0.0
H18 0.0
H19 0.0
H20 0.0

Sum of the work: 40.4 kJ/mol. Energy above the relaxed shape: 49.7 kJ/mol

## C=Cc1ccc(CF)cc1

Positions:
C1 0.1948 -0.2496 -0.1588
C2 0.1976 -0.1069 -0.1328
C3 0.0864 -0.0446 -0.0608
C4 -0.0200 -0.1106 -0.0109
C5 -0.1247 -0.0362 0.0682
C6 -0.1058 0.0968 0.0840
C7 -0.2113 0.1717 0.1658
F8 -0.1690 0.3047 0.1827
C9 0.0019 0.1650 0.0352
C10 0.0909 0.0922 -0.0490
H11 0.1291 -0.3104 -0.1220
H12 0.2798 -0.2882 -0.2212
H13 0.2663 -0.0475 -0.1863
H14 -0.0359 -0.2168 -0.0228
H15 -0.1965 -0.0932 0.1055
H16 -0.2325 0.1259 0.2570
H17 -0.3087 0.1666 0.0984
H18 0.0101 0.2713 0.0418
H19 0.1955 0.1400 -0.0923

Displacements:
C1 -0.0034 -0.0041 0.0034
C2 0.0082 0.0073 0.0069
C3 0.0011 0.0007 0.0016
C4 0.0053 0.0008 -0.0033
C5 -0.0043 0.0057 0.0033
C6 0.0028 0.0009 -0.0007
C7 0.0038 0.0036 0.0039
F8 0.0113 0.0046 -0.0008
C9 0.0015 0.0024 0.0044
C10 -0.0052 -0.0001 -0.0070
H11 0.0030 0.0057 0.0013
H12 0.0004 -0.0024 -0.0003
H13 0.0006 0.0019 -0.0051
H14 0.0013 0.0011 -0.0009
H15 0.0086 0.0019 -0.0011
H16 -0.0018 0.0043 -0.0023
H17 0.0008 -0.0011 -0.0089
H18 -0.0006 0.0023 -0.0039
H19 0.0147 -0.0053 -0.0087

Forces:
C1 5474 7178 -2158
C2 -1891 -5649 -710
C3 1429 337 -1097
C4 -3885 506 2581
C5 5983 -996 -3981
C6 -1728 1136 2075
C7 -641 780 -3728
F8 -743 -882 186
C9 1633 -725 -2590
C10 2673 2932 738
H11 -3550 -3233 2034
H12 -1087 213 717
H13 772 600 -166
H14 154 -39 5
H15 -3197 -1870 1619
H16 -148 -420 1601
H17 1644 594 1489
H18 59 274 295
H19 -2952 -736 1088

Work:
C1 27.7
C2 30.8
C3 0.0
C4 14.4
C5 22.3
C6 2.6
C7 7.1
F8 6.3
C9 5.3
C10 9.7
H11 13.2
H12 0.6
H13 -1.2
H14 -0.1
H15 16.4
H16 2.6
H17 6.3
H18 0.3
H19 24.5

Sum of the work: 188.7 kJ/mol. Energy above the relaxed shape: 193.3 kJ/mol

## CO[C@@](O)(Cl)CCO

Positions:
C1 -0.0874 -0.1682 0.1567
O2 -0.0664 -0.0455 0.0821
C3 -0.0281 -0.0535 -0.0484
O4 0.0776 -0.1430 -0.0736
Cl5 -0.1952 -0.1406 -0.1413
C6 -0.0521 0.0880 -0.1091
C7 0.0612 0.1759 -0.0237
O8 0.1872 0.1134 -0.0719
H9 -0.0916 -0.1395 0.2758
H10 0.0328 -0.2055 0.1732
H11 -0.1509 -0.2253 0.1182
H12 0.1484 -0.0590 -0.0750
H13 -0.1466 0.1252 -0.0872
H14 -0.0234 0.0738 -0.1980
H15 0.0493 0.2649 -0.1006
H16 0.0349 0.1639 0.0717
H17 0.2500 0.1962 -0.0162

Displacements:
C1 -0.0149 -0.0052 -0.0132
O2 0.0089 -0.0024 -0.0112
C3 0.0178 0.0039 -0.0078
O4 0.0074 -0.0147 -0.0101
Cl5 -0.0172 0.0127 -0.0194
C6 -0.0065 0.0063 -0.0072
C7 0.0024 0.0036 0.0163
O8 -0.0006 -0.0040 -0.0019
H9 0.0002 -0.0066 0.0034
H10 0.0083 0.0059 0.0107
H11 -0.0005 0.0060 -0.0180
H12 0.0066 0.0039 -0.0090
H13 -0.0025 -0.0003 -0.0002
H14 0.0045 0.0020 0.0108
H15 -0.0007 -0.0074 -0.0177
H16 -0.0093 -0.0143 0.0039
H17 -0.0043 0.0316 0.0035

Forces:
C1 10478 5569 6498
O2 -501 -238 260
C3 -3547 -1819 366
O4 843 5414 -29
Cl5 1018 10 400
C6 3072 -1045 8388
C7 -1336 -395 -9907
O8 2000 4727 4175
H9 -1066 -337 -3111
H10 -3324 -192 -1093
H11 -5033 -4725 -2954
H12 -1138 -3030 -99
H13 -1512 167 80
H14 1703 75 -6947
H15 402 -476 2956
H16 -345 432 3699
H17 -1714 -4139 -2683

Work:
C1 135.4
O2 3.4
C3 36.5
O4 36.5
Cl5 12.6
C6 43.5
C7 83.1
O8 14.0
H9 4.3
H10 20.2
H11 -13.7
H12 9.2
H13 -1.9
H14 33.6
H15 24.5
H16 -5.7
H17 66.4

Sum of the work: 502.0 kJ/mol. Energy above the relaxed shape: 531.4 kJ/mol